Reaction energies (calculated, isolated molecules, 298.15 K, machine-learned potential, ±0.9 kcal/mol)

| reaction | ΔH (kcal/mol) | ΔG (kcal/mol) |
| --- | --- | --- |
| ON=CCC(c1ncc[nH]1)C1CCCCC1 + [H][H] -> ONCCC(c1ncc[nH]1)C1CCCCC1 | -12.3 | -4.1 |
| ON=CCC(c1ncc[nH]1)C1CCCCC1 + O[N+](=O)[O-] -> O=[N+]([O-])c1cnc(C(CC=NO)C2CCCCC2)[nH]1 + O | -31.3 | -28.8 |
| ON=CCC(c1ncc[nH]1)C1CCCCC1 + ClCl -> ON=CCC(c1ncc[nH]1)C1CCCCC1Cl + Cl | -32.2 | -30.5 |
| ON=CCC(c1ncc[nH]1)C1CCCCC1 + C -> CC1CCCCC1 + ON=CCCc1ncc[nH]1 | 2.9 | 0.2 |
| ON=CCC(c1ncc[nH]1)C1CCCCC1 + ClCl -> ON=CCC(c1ncc(Cl)[nH]1)C1CCCCC1 + Cl | -27.3 | -26.0 |
| ON=CCC(c1ncc[nH]1)C1CCCCC1 + ClCl -> ON=CCC(c1nc(Cl)c[nH]1)C1CCCCC1 + Cl | -29.3 | -28.0 |
| ON=CCC(c1ncc[nH]1)C1CCCCC1 + C -> C=NO + CCC(c1ncc[nH]1)C1CCCCC1 | 7.6 | 5.1 |
| ON=CCC(c1ncc[nH]1)C1CCCCC1 + O[N+](=O)[O-] -> O=[N+]([O-])c1c[nH]c(C(CC=NO)C2CCCCC2)n1 + O | -29.4 | -27.9 |